Calculated forces (±9 meV/Å), one bond to hydrogen stretched or pressed. Atoms in the order of the SMILES, hydrogens last

molecule	bond	relaxed length (Å)	length (Å)	force on H, away from its neighbour (meV/Å)	energy above the relaxed shape (meV)
NCc1ccon1	C4–H12	1.073	1.181	-2957	177